## Reaction thermochemistry, calculated (gas phase, 298.15 K, ±3 kJ/mol)

reaction: type | ΔH (kJ/mol)
- COCC(=O)CC1CCC1 + methane, C → ethylcyclobutane, CCC1CCC1 + COCC=O: exchange of groups with methane | 43.8
- COCC(=O)CF + chlorine, ClCl → O=C(CF)COCCl + hydrogen chloride, Cl: chlorination of a saturated carbon | -135.4
- COCCC(=O)C(F)(F)F + hydrogen, [H][H] → COCCC(O)C(F)(F)F: hydrogenation of the C=O bond | -100.5